Computed reaction thermochemistry (isolated molecules, 298.15 K, machine-learned potential, ±3 kJ/mol):

reaction	type	ΔH (kJ/mol)	ΔG (kJ/mol)	log10 K
C=CN(CCl)C(=O)O + O (water) ⇌ C=CN(CO)C(=O)O + Cl (hydrogen chloride)	exchange of chlorine for hydroxyl	7	8	-1.5
C=CN(CCl)C(=O)O + O (water) ⇌ C=CNCCl + O=C(O)O	hydrolysis of the C(=O)-N bond	18	12	-2.1
C=CN(CCl)C(=O)O + BrBr (bromine) ⇌ O=C(O)N(CCl)C(Br)CBr	addition of bromine to the C=C bond	-103	-55	9.7
C=CN(CCl)C(=O)O + [H][H] (hydrogen) ⇌ CCN(CCl)C(=O)O	hydrogenation of the C=C bond	-118	-85	14.9
C=CN(N)C(=O)O + CO (methanol) ⇌ C=CN(N)C(=O)OC + O (water)	esterification with methanol	-16	-14	2.5
C=CN(N)C(=O)O + CN (methylamine) ⇌ C=CN(N)C(=O)NC + O (water)	condensation of the acid with methylamine	-35	-34	6.0
C=CN(N)C(=O)O + Cl (hydrogen chloride) ⇌ NN(CCCl)C(=O)O	addition of hydrogen chloride to the C=C bond	-47	-2	0.4
C=CN(N)C(=O)O + Br (hydrogen bromide) ⇌ NN(CCBr)C(=O)O	addition of hydrogen bromide to the C=C bond	-56	-11	1.9
C=CNC(=O)O + Br (hydrogen bromide) ⇌ O=C(O)NCCBr	addition of hydrogen bromide to the C=C bond	-59	-15	2.6
C=CNC(=O)O + O (water) ⇌ CC(O)NC(=O)O	addition of water to the C=C bond	-62	-14	2.5
C=CNC(=O)O + C=CC=C (1,3-butadiene) ⇌ O=C(O)NC1CC=CCC1	Diels-Alder reaction with 1,3-butadiene	-158	-97	17.0
C=CNC(=O)O + O (water) ⇌ O=C(O)NCCO	addition of water to the C=C bond	-27	20	-3.6
CC#CN(C(=O)O)C(F)(F)F + C (methane) ⇌ C#CN(C(=O)O)C(F)(F)F + CC (ethane)	exchange of groups with methane	32	32	-5.7
CC#CN(C(=O)O)C(F)(F)F + ClCl (chlorine) ⇌ O=C(O)N(C#CCCl)C(F)(F)F + Cl (hydrogen chloride)	chlorination of a saturated carbon	-100	-95	16.7
CC#CN(C(=O)O)C(F)(F)F + O (water) ⇌ CC#CNC(F)(F)F + O=C(O)O	hydrolysis of the C(=O)-N bond	-20	-25	4.4
CC#CN(C(=O)O)C(F)(F)F + CN (methylamine) ⇌ CC#CN(C(=O)NC)C(F)(F)F + O (water)	condensation of the acid with methylamine	-41	-40	7.1
CC#CN(C(=O)O)c1ccc(C#N)cc1 + O[N+](=O)[O-] (nitric acid) ⇌ CC#CN(C(=O)O)c1ccc(C#N)cc1[N+](=O)[O-] + O (water)	nitration of the aromatic ring with nitric acid	-96	-87	15.3
CC#CN(C(=O)O)c1ccc(C#N)cc1 + ClCl (chlorine) ⇌ CC#CN(C(=O)O)c1ccc(C#N)c(Cl)c1 + Cl (hydrogen chloride)	chlorination of the aromatic ring	-113	-110	19.3
CC#CN(C(=O)O)c1ccc(C#N)cc1 + ClCl (chlorine) ⇌ N#Cc1ccc(N(C#CCCl)C(=O)O)cc1 + Cl (hydrogen chloride)	chlorination of a saturated carbon	-102	-97	17.0
CC#CN(C(=O)O)c1ccc(C#N)cc1 + O (water) ⇌ CC#CNc1ccc(C#N)cc1 + O=C(O)O	hydrolysis of the C(=O)-N bond	-9	-15	2.7
CC#CN(C(=O)O)c1ccco1 + C (methane) ⇌ C#CN(C(=O)O)c1ccco1 + CC (ethane)	exchange of groups with methane	31	31	-5.5
CC#CN(C(=O)O)c1ccco1 + O[N+](=O)[O-] (nitric acid) ⇌ CC#CN(C(=O)O)c1occc1[N+](=O)[O-] + O (water)	nitration of the aromatic ring with nitric acid	-106	-99	17.4
CC#CN(C(=O)O)c1ccco1 + [H][H] (hydrogen) ⇌ CC=CN(C(=O)O)c1ccco1	hydrogenation of the C#C bond to C=C	-210	-170	29.7
CC#CN(C(=O)O)c1ccco1 + O (water) ⇌ CC#CNc1ccco1 + O=C(O)O	hydrolysis of the C(=O)-N bond	-3	-9	1.6
CC#CN(C(C)=O)C(=O)O + ClCl (chlorine) ⇌ CC(=O)N(C#CCCl)C(=O)O + Cl (hydrogen chloride)	chlorination of a saturated carbon	-99	-95	16.6
CC#CN(C(C)=O)C(=O)O + CN (methylamine) ⇌ CC#CN(C(C)=O)C(=O)NC + O (water)	condensation of the acid with methylamine	-34	-33	5.9
CC#CN(C(C)=O)C(=O)O + C (methane) ⇌ CC (ethane) + CC#CN(C=O)C(=O)O	exchange of groups with methane	44	40	-7.0
CC#CN(C(C)=O)C(=O)O + O (water) ⇌ CC#CNC(C)=O + O=C(O)O	hydrolysis of the C(=O)-N bond	-5	-13	2.2
CC#CN(CC#N)C(=O)O + O (water) ⇌ CC#CNCC#N + O=C(O)O	hydrolysis of the C(=O)-N bond	15	11	-2.0
CC#CN(CC#N)C(=O)O + [H][H] (hydrogen) ⇌ CC=CN(CC#N)C(=O)O	hydrogenation of the C#C bond to C=C	-203	-161	28.2
CC#CN(CC#N)C(=O)O + C (methane) ⇌ C#CN(CC#N)C(=O)O + CC (ethane)	exchange of groups with methane	31	32	-5.6
CC#CN(CC#N)C(=O)O + O (water) ⇌ CC#CN(CC(N)=O)C(=O)O	addition of water to the C≡N bond	-93	-43	7.5